Calculated bond strengths (isolated molecules, 298.15 K, from a machine-learned potential, ±1.9 kJ/mol)

FC(F)(F)c1cncs1

{"bond": "C-F", "radicals_formed": "fluorine atom, [F] + F[C](F)c1cncs1", "bond_dissociation_enthalpy_kj_per_mol": 494}
{"bond": "C-C", "radicals_formed": "F[C](F)F + [c]1cncs1", "bond_dissociation_enthalpy_kj_per_mol": 473}
{"bond": "C-H", "radicals_formed": "FC(F)(F)c1[c]ncs1 + hydrogen atom, [H]", "bond_dissociation_enthalpy_kj_per_mol": 485}
{"bond": "C-H", "radicals_formed": "FC(F)(F)c1cn[c]s1 + hydrogen atom, [H]", "bond_dissociation_enthalpy_kj_per_mol": 469}

FC(F)c1cncs1

{"bond": "C-F", "radicals_formed": "fluorine atom, [F] + F[CH]c1cncs1", "bond_dissociation_enthalpy_kj_per_mol": 447}
{"bond": "C-C", "radicals_formed": "F[CH]F + [c]1cncs1", "bond_dissociation_enthalpy_kj_per_mol": 461}
{"bond": "C-H", "radicals_formed": "F[C](F)c1cncs1 + hydrogen atom, [H]", "bond_dissociation_enthalpy_kj_per_mol": 393}
{"bond": "C-H", "radicals_formed": "FC(F)c1[c]ncs1 + hydrogen atom, [H]", "bond_dissociation_enthalpy_kj_per_mol": 480}
{"bond": "C-H", "radicals_formed": "FC(F)c1cn[c]s1 + hydrogen atom, [H]", "bond_dissociation_enthalpy_kj_per_mol": 468}

FCc1cncs1

{"bond": "C-F", "radicals_formed": "fluorine atom, [F] + [CH2]c1cncs1", "bond_dissociation_enthalpy_kj_per_mol": 399}
{"bond": "C-C", "radicals_formed": "[CH2]F + [c]1cncs1", "bond_dissociation_enthalpy_kj_per_mol": 450}
{"bond": "C-H", "radicals_formed": "F[CH]c1cncs1 + hydrogen atom, [H]", "bond_dissociation_enthalpy_kj_per_mol": 361}
{"bond": "C-H", "radicals_formed": "FCc1[c]ncs1 + hydrogen atom, [H]", "bond_dissociation_enthalpy_kj_per_mol": 485}
{"bond": "C-H", "radicals_formed": "FCc1cn[c]s1 + hydrogen atom, [H]", "bond_dissociation_enthalpy_kj_per_mol": 466}

Fc1ccc(-c2cncs2)cc1

{"bond": "C-F", "radicals_formed": "fluorine atom, [F] + [c]1ccc(-c2cncs2)cc1", "bond_dissociation_enthalpy_kj_per_mol": 530}
{"bond": "C-C", "radicals_formed": "Fc1cc[c]cc1 + [c]1cncs1", "bond_dissociation_enthalpy_kj_per_mol": 521}
{"bond": "C-H", "radicals_formed": "Fc1[c]cc(-c2cncs2)cc1 + hydrogen atom, [H]", "bond_dissociation_enthalpy_kj_per_mol": 483}
{"bond": "C-H", "radicals_formed": "Fc1c[c]c(-c2cncs2)cc1 + hydrogen atom, [H]", "bond_dissociation_enthalpy_kj_per_mol": 473}
{"bond": "C-H", "radicals_formed": "Fc1ccc(-c2[c]ncs2)cc1 + hydrogen atom, [H]", "bond_dissociation_enthalpy_kj_per_mol": 477}
{"bond": "C-H", "radicals_formed": "Fc1ccc(-c2cn[c]s2)cc1 + hydrogen atom, [H]", "bond_dissociation_enthalpy_kj_per_mol": 465}

N#CCc1cncs1

{"bond": "C-C", "radicals_formed": "[C]#N + [CH2]c1cncs1", "bond_dissociation_enthalpy_kj_per_mol": 434}
{"bond": "C-C", "radicals_formed": "[CH2]C#N + [c]1cncs1", "bond_dissociation_enthalpy_kj_per_mol": 414}
{"bond": "C-H", "radicals_formed": "N#C[CH]c1cncs1 + hydrogen atom, [H]", "bond_dissociation_enthalpy_kj_per_mol": 337}
{"bond": "C-H", "radicals_formed": "N#CCc1[c]ncs1 + hydrogen atom, [H]", "bond_dissociation_enthalpy_kj_per_mol": 480}
{"bond": "C-H", "radicals_formed": "N#CCc1cn[c]s1 + hydrogen atom, [H]", "bond_dissociation_enthalpy_kj_per_mol": 467}

N#Cc1cncs1

{"bond": "C-C", "radicals_formed": "[C]#N + [c]1cncs1", "bond_dissociation_enthalpy_kj_per_mol": 571}
{"bond": "C-H", "radicals_formed": "N#Cc1[c]ncs1 + hydrogen atom, [H]", "bond_dissociation_enthalpy_kj_per_mol": 485}
{"bond": "C-H", "radicals_formed": "N#Cc1cn[c]s1 + hydrogen atom, [H]", "bond_dissociation_enthalpy_kj_per_mol": 468}

NCc1cncs1

{"bond": "C-N", "radicals_formed": "amino radical, [NH2] + [CH2]c1cncs1", "bond_dissociation_enthalpy_kj_per_mol": 301}
{"bond": "C-C", "radicals_formed": "[CH2]N + [c]1cncs1", "bond_dissociation_enthalpy_kj_per_mol": 425}
{"bond": "N-H", "radicals_formed": "[NH]Cc1cncs1 + hydrogen atom, [H]", "bond_dissociation_enthalpy_kj_per_mol": 423}
{"bond": "C-H", "radicals_formed": "N[CH]c1cncs1 + hydrogen atom, [H]", "bond_dissociation_enthalpy_kj_per_mol": 331}
{"bond": "C-H", "radicals_formed": "NCc1[c]ncs1 + hydrogen atom, [H]", "bond_dissociation_enthalpy_kj_per_mol": 478}
{"bond": "C-H", "radicals_formed": "NCc1cn[c]s1 + hydrogen atom, [H]", "bond_dissociation_enthalpy_kj_per_mol": 464}

Nc1ccc(-c2cncs2)cc1

{"bond": "C-N", "radicals_formed": "amino radical, [NH2] + [c]1ccc(-c2cncs2)cc1", "bond_dissociation_enthalpy_kj_per_mol": 439}
{"bond": "C-C", "radicals_formed": "Nc1cc[c]cc1 + [c]1cncs1", "bond_dissociation_enthalpy_kj_per_mol": 524}
{"bond": "N-H", "radicals_formed": "[NH]c1ccc(-c2cncs2)cc1 + hydrogen atom, [H]", "bond_dissociation_enthalpy_kj_per_mol": 375}
{"bond": "C-H", "radicals_formed": "Nc1[c]cc(-c2cncs2)cc1 + hydrogen atom, [H]", "bond_dissociation_enthalpy_kj_per_mol": 474}
{"bond": "C-H", "radicals_formed": "Nc1c[c]c(-c2cncs2)cc1 + hydrogen atom, [H]", "bond_dissociation_enthalpy_kj_per_mol": 471}
{"bond": "C-H", "radicals_formed": "Nc1ccc(-c2[c]ncs2)cc1 + hydrogen atom, [H]", "bond_dissociation_enthalpy_kj_per_mol": 476}
{"bond": "C-H", "radicals_formed": "Nc1ccc(-c2cn[c]s2)cc1 + hydrogen atom, [H]", "bond_dissociation_enthalpy_kj_per_mol": 464}